# Reaction enthalpies from bond strengths, computed (gas phase, 298.15 K, bond dissociation enthalpies in kJ/mol, machine-learned potential, ±2 kJ/mol)

CC(C)CC(O)[Si](C)(C)C + ClCl -> CC(C)CCl + C[Si](C)(C)C(O)Cl
Broken: C-C in CC(C)CC(O)[Si](C)(C)C 335.5, Cl-Cl in ClCl 242.0
Formed: C-Cl in CC(C)CCl 357.7, C-Cl in C[Si](C)(C)C(O)Cl 332.8
ΔH = 577.5 - 690.5 = -113.0 kJ/mol